**Calculated heats of reaction (isolated molecules, 298.15 K, ±1.7 to 4 kJ/mol)**

reaction: type, heat of reaction (kJ/mol), ΔG (kJ/mol)
CCc1nccc(C(N)=O)n1 + O[N+](=O)[O-] (nitric acid) → CCc1nc(C(N)=O)cc([N+](=O)[O-])n1 + O (water): nitration of the aromatic ring with nitric acid, -108, -103
CCc1nccc(C(N)=O)n1 + ClCl (chlorine) → NC(=O)c1ccnc(CCCl)n1 + Cl (hydrogen chloride): chlorination of a saturated carbon, -119, -115
CCc1nccc(C(N)=O)n1 + C (methane) → CC (ethane) + Cc1nccc(C(N)=O)n1: exchange of groups with methane, 11, 5
CCc1nccc(C(N)=O)n1 + ClCl (chlorine) → CCc1nc(Cl)cc(C(N)=O)n1 + Cl (hydrogen chloride): chlorination of the aromatic ring, -128, -126
CCc1nccc(C(N)=O)n1 + ClCl (chlorine) → CC(Cl)c1nccc(C(N)=O)n1 + Cl (hydrogen chloride): chlorination of a saturated carbon, -119, -116
CCc1nccc(C(N)=O)n1 + O[N+](=O)[O-] (nitric acid) → CCc1ncc([N+](=O)[O-])c(C(N)=O)n1 + O (water): nitration of the aromatic ring with nitric acid, -78, -72
CCc1nccc(C(N)=O)n1 + ClCl (chlorine) → CCc1ncc(Cl)c(C(N)=O)n1 + Cl (hydrogen chloride): chlorination of the aromatic ring, -94, -91
CCc1nccc(C(N)=O)n1 + O (water) → CCc1nccc(C(=O)O)n1 + N (ammonia): hydrolysis of the C(=O)-N bond, 17, 19
CCO[SiH3] + ClCl (chlorine) → [SiH3]OCCCl + Cl (hydrogen chloride): chlorination of a saturated carbon, -115, -114
CCO[SiH3] + C (methane) → CC (ethane) + CO[SiH3]: exchange of groups with methane, 25, 22
CCO[SiH3] + ClCl (chlorine) → CC(Cl)O[SiH3] + Cl (hydrogen chloride): chlorination of a saturated carbon, -141, -138
COC(=O)C1CCC(=O)C(N(C)C)C1 + CN (methylamine) → CN=C1CCC(C(=O)OC)CC1N(C)C + O (water): imine formation with methylamine, -4, 1
COC(=O)C1CCC(=O)C(N(C)C)C1 + NO (hydroxylamine) → COC(=O)C1CCC(=NO)C(N(C)C)C1 + O (water): oxime formation, -52, -41
COC(=O)C1CCC(=O)C(N(C)C)C1 + C#N (hydrogen cyanide) → COC(=O)C1CCC(O)(C#N)C(N(C)C)C1: addition of hydrogen cyanide to the carbonyl group, -63, -13
COC(=O)C1CCC(=O)C(N(C)C)C1 + O (water) → COC(=O)C1CCC(O)(O)C(N(C)C)C1: hydration of the carbonyl group, -37, 14
COC(=O)C1CCC(=O)C(N(C)C)C1 + O (water) → CN(C)C1CC(C(=O)O)CCC1=O + CO (methanol): hydrolysis of the C(=O)-O bond, 21, 16
COC(=O)C1CCC(=O)C(N(C)C)C1 + CO (methanol) → COC(=O)C1CCC(O)(OC)C(N(C)C)C1: addition of methanol to the carbonyl group, -49, 9
COC(=O)C1CCC(=O)C(N(C)C)C1 + ClCl (chlorine) → COC(=O)C1CCC(=O)C(N(C)CCl)C1 + Cl (hydrogen chloride): chlorination of a saturated carbon, -138, -135
COC(=O)C1CCC(=O)C(N(C)C)C1 + C (methane) → CC1CCC(=O)C(N(C)C)C1 + COC=O (methyl formate): exchange of groups with methane, 36, 28